**Electron affinities of radicals (computed, isolated molecules, 298.15 K, ±0.5 kcal/mol)**

| radical | anion | electron affinity (kcal/mol) |
| --- | --- | --- |
| C[C](C=O)CC(C)(C)C | C[C-](C=O)CC(C)(C)C | 38.9 |
| C[C](C=O)CN(C)C | C[C-](C=O)CN(C)C | 40.1 |
| C[C](C=O)CC(F)(F)F | C[C-](C=O)CC(F)(F)F | 47.7 |
| C[C](C=O)CS(C)(=O)=O | C[C-](C=O)CS(C)(=O)=O | 56.2 |
| [CH2]S(=O)(=O)CC(C)C=O | [CH2-]S(=O)(=O)CC(C)C=O | 56.4 |
| CC([CH]S(C)(=O)=O)C=O | CC(C=O)[CH-]S(C)(=O)=O | 56.8 |